Distorted molecules: computed positions (Å), relaxed positions (Å), forces (meV/Å, ±9) and work on the way back, half of force times distance (meV); atoms in the order of the SMILES, hydrogens last

**CN(C)[C@H]1C[C@@H]1Cc1ccccc1**

atom x y z x0 y0 z0 Fx Fy Fz work
C1 0.212 -0.393 -2.181 0.227 -0.355 -2.195 1610 1484 -1082 48
N2 -0.105 -1.649 -1.622 -0.113 -1.652 -1.635 -59 -1247 -852 8
C3 -1.014 -2.374 -2.491 -1.015 -2.376 -2.513 163 79 -1328 14
C4 -0.644 -1.512 -0.346 -0.682 -1.500 -0.331 -1406 107 1237 37
C5 -0.532 -2.670 0.619 -0.526 -2.631 0.644 -779 2172 1066 53
C6 0.261 -1.343 0.813 0.254 -1.354 0.825 370 -1224 -245 4
C7 -0.064 -0.385 1.911 -0.082 -0.392 1.939 -649 -1606 1886 38
C8 0.254 0.985 1.534 0.254 1.023 1.550 116 1878 -46 35
C9 1.538 1.505 1.673 1.563 1.494 1.652 816 162 -525 15
C10 1.881 2.790 1.200 1.895 2.775 1.229 1853 -1725 1659 50
C11 0.929 3.603 0.715 0.918 3.609 0.696 -1140 1554 -1561 26
C12 -0.360 3.147 0.539 -0.391 3.152 0.592 -2246 -699 657 50
C13 -0.716 1.846 1.016 -0.717 1.868 1.017 -530 1081 -1041 12
H14 0.918 0.158 -1.511 0.904 0.168 -1.521 -526 -398 -510 4
H15 0.723 -0.527 -3.185 0.718 -0.490 -3.157 -592 162 1114 20
H16 -0.669 0.250 -2.331 -0.661 0.279 -2.344 -39 1 -18 0
H17 -0.534 -2.520 -3.496 -0.539 -2.528 -3.480 -318 21 942 8
H18 -1.256 -3.341 -2.068 -1.244 -3.347 -2.079 4 -125 77 0
H19 -1.965 -1.831 -2.702 -1.962 -1.837 -2.676 340 -86 331 5
H20 -1.612 -0.970 -0.285 -1.613 -0.930 -0.275 436 -84 -29 -2
H21 -1.367 -2.822 1.329 -1.338 -2.826 1.331 634 -27 -643 9
H22 -0.002 -3.504 0.284 0.012 -3.499 0.294 702 -1115 -311 1
H23 1.321 -1.417 0.576 1.301 -1.406 0.554 -199 -10 -65 3
H24 0.467 -0.685 2.868 0.461 -0.671 2.844 -419 324 -1088 17
H25 -1.141 -0.486 2.151 -1.147 -0.467 2.168 404 151 -136 -1
H26 2.329 0.877 2.087 2.328 0.849 2.068 -219 113 -59 -1
H27 2.924 3.130 1.312 2.914 3.126 1.319 -673 -180 -86 3
H28 1.152 4.596 0.357 1.173 4.607 0.368 217 96 89 3
H29 -1.181 3.826 0.144 -1.159 3.794 0.184 1256 -975 480 39
H30 -1.775 1.526 0.921 -1.739 1.518 0.935 877 118 87 16

Sum of the work: 513 meV. Energy above the relaxed shape: 514 meV

**C=C(C)C=C=CCCCl**

atom x y z x0 y0 z0 Fx Fy Fz work
C1 -2.491 -0.884 2.337 -2.503 -0.801 2.341 1374 4068 2308 165
C2 -1.406 -0.486 1.615 -1.404 -0.503 1.634 -1303 378 1843 13
C3 -0.450 0.615 1.998 -0.479 0.612 2.011 -2598 1467 1225 43
C4 -1.087 -1.213 0.449 -1.079 -1.282 0.435 -6513 -3140 2466 65
C5 -0.148 -1.035 -0.298 -0.032 -1.056 -0.327 10442 1967 -7676 696
C6 0.973 -0.803 -1.125 0.999 -0.814 -1.093 -4003 219 1834 -24
C7 0.945 0.190 -2.324 0.973 0.125 -2.267 660 -3312 1571 162
C8 1.984 1.182 -2.137 2.026 1.213 -2.170 3266 782 -1719 109
Cl9 1.700 2.277 -0.847 1.713 2.315 -0.800 -342 908 1394 48
H10 -3.178 -1.624 2.108 -3.157 -1.609 2.044 -849 -1430 -718 3
H11 -2.765 -0.222 3.266 -2.767 -0.239 3.227 546 -1495 -1738 46
H12 -0.853 1.127 2.946 -0.830 1.121 2.906 805 -780 -1285 37
H13 0.484 0.172 2.182 0.527 0.232 2.193 1425 -287 279 24
H14 -0.362 1.404 1.228 -0.396 1.335 1.199 29 -609 217 17
H15 -1.819 -2.017 0.173 -1.749 -2.094 0.172 622 545 317 1
H16 1.943 -1.226 -0.900 1.941 -1.311 -0.879 -160 -301 129 14
H17 0.024 0.681 -2.343 -0.015 0.572 -2.364 -1637 401 -531 16
H18 1.202 -0.419 -3.207 1.177 -0.435 -3.185 -503 502 4 2
H19 2.032 1.817 -3.038 2.038 1.828 -3.065 190 -300 277 -5
H20 3.029 0.742 -1.989 3.017 0.794 -2.011 -1453 419 -196 22

Sum of the work: 1455 meV. Energy above the relaxed shape: 1470 meV

**O=[N+]([O-])/C=C/CCl**

atom x y z x0 y0 z0 Fx Fy Fz work
O1 -0.103 -2.629 -0.502 -0.200 -2.558 -0.490 -7608 -5963 -2466 143
N2 0.770 -1.983 -0.302 0.792 -1.911 -0.185 10934 5659 4450 584
O3 2.038 -2.398 -0.026 1.917 -2.371 -0.043 -4000 1376 -1337 272
C4 0.577 -0.517 -0.003 0.663 -0.477 0.038 3297 -1673 84 110
C5 -0.559 0.064 -0.070 -0.521 0.104 -0.080 2347 3258 498 107
C6 -0.717 1.506 0.078 -0.794 1.553 0.123 -5530 592 2049 273
Cl7 0.600 2.470 0.458 0.641 2.508 0.551 1769 903 685 85
H8 1.451 0.007 0.287 1.598 -0.007 0.293 890 -176 82 67
H9 -1.266 -0.481 -0.428 -1.370 -0.513 -0.344 -5134 -2982 -1905 235
H10 -1.266 2.009 -0.708 -1.207 1.985 -0.786 345 -503 -958 54
H11 -1.671 1.678 0.871 -1.519 1.687 0.922 2691 -492 -1181 172

Sum of the work: 2102 meV. Energy above the relaxed shape: 2115 meV

**C#CC[C@H](N=O)c1ccc(F)cc1**

atom x y z x0 y0 z0 Fx Fy Fz work
C1 -2.609 1.493 1.100 -2.665 1.624 1.141 -13240 39428 1522 2984
C2 -2.299 0.542 1.086 -2.277 0.484 1.090 12266 -37711 -493 1228
C3 -1.808 -0.871 1.049 -1.793 -0.889 0.992 -393 580 -2081 51
C4 -1.089 -1.106 -0.286 -1.039 -1.102 -0.318 2007 -135 -126 52
N5 -0.677 -2.586 -0.537 -0.648 -2.537 -0.546 -426 619 665 6
O6 -0.810 -3.296 0.435 -0.799 -3.246 0.416 54 374 -412 14
C7 0.234 -0.305 -0.484 0.228 -0.293 -0.427 -3026 -728 680 24
C8 0.297 0.722 -1.393 0.337 0.740 -1.352 3688 235 1346 103
C9 1.507 1.453 -1.430 1.494 1.505 -1.434 -1536 1595 -1260 54
C10 2.508 1.263 -0.526 2.538 1.208 -0.578 1477 -1359 -628 76
F11 3.663 1.964 -0.663 3.661 1.941 -0.650 -649 -83 266 3
C12 2.486 0.138 0.276 2.470 0.184 0.349 830 126 3260 115
C13 1.231 -0.528 0.406 1.303 -0.565 0.419 3508 -118 82 129
H14 -3.022 2.575 1.274 -3.007 2.627 1.204 1241 -2964 -760 -41
H15 -1.105 -1.101 1.810 -1.140 -1.115 1.835 291 -62 973 8
H16 -2.596 -1.629 1.015 -2.631 -1.584 1.047 -207 395 637 23
H17 -1.661 -0.850 -1.146 -1.679 -0.866 -1.171 -922 -3 -569 15
H18 -0.459 1.001 -2.012 -0.495 0.958 -2.010 -2038 416 -1660 26
H19 1.627 2.284 -2.145 1.592 2.315 -2.140 -149 -512 398 -4
H20 3.393 -0.042 1.056 3.313 -0.014 0.993 -2358 267 -2125 165
H21 1.229 -1.333 1.110 1.237 -1.372 1.138 -418 -362 286 9

Sum of the work: 5040 meV. Energy above the relaxed shape: 4363 meV

**CC(=O)OCOC(=N)CCC#N**

atom x y z x0 y0 z0 Fx Fy Fz work
C1 1.165 2.313 -1.798 1.165 2.313 -1.798 -15 -29 0 0
C2 1.600 1.088 -1.062 1.600 1.088 -1.062 10 -15 -6 0
O3 2.058 0.089 -1.550 2.058 0.089 -1.550 -9 14 -1 0
O4 1.390 1.230 0.276 1.390 1.230 0.276 -2 -4 8 0
C5 1.690 0.092 1.053 1.690 0.092 1.053 31 20 13 0
O6 0.699 -0.897 0.878 0.699 -0.897 0.878 -17 -34 -24 0
C7 -0.485 -0.693 1.508 -0.485 -0.693 1.508 -118 36 63 0
N8 -0.625 0.200 2.389 -0.625 0.200 2.389 28 20 15 0
C9 -1.505 -1.666 0.982 -1.505 -1.666 0.982 -2155 589 841 0
C10 -1.532 -1.694 -0.551 -1.532 -1.694 -0.551 -66 1 31 0
C11 -1.771 -0.364 -1.110 -1.771 -0.364 -1.110 -4 43 -24 0
N12 -1.942 0.702 -1.523 -1.942 0.702 -1.523 1 -25 9 0
H13 1.554 2.281 -2.809 1.554 2.281 -2.809 -2 5 -6 0
H14 1.501 3.206 -1.279 1.501 3.206 -1.279 5 15 8 0
H15 0.075 2.321 -1.824 0.075 2.321 -1.824 8 5 -1 0
H16 1.715 0.434 2.081 1.715 0.434 2.081 -3 -2 -5 0
H17 2.615 -0.366 0.723 2.615 -0.366 0.723 -12 0 -1 0
H18 -1.576 0.208 2.738 -1.576 0.208 2.738 0 -3 -10 0
H19 -1.251 -2.666 1.335 -1.251 -2.666 1.335 -81 9 34 0
H20 -2.580 -1.377 1.418 -2.483 -1.403 1.379 2395 -649 -961 143
H21 -0.577 -2.050 -0.934 -0.577 -2.050 -0.934 3 1 19 0
H22 -2.314 -2.366 -0.901 -2.314 -2.366 -0.901 4 -1 1 0

Sum of the work: 143 meV. Energy above the relaxed shape: 160 meV